# Reaction enthalpies from bond strengths, computed (gas phase, 298.15 K, bond dissociation enthalpies in kcal/mol, ±0.4 kcal/mol)

CC(Br)C(N)=O + hydrogen fluoride (F) -> NC(=O)C(Br)CF + hydrogen ([H][H])
Broken: C-H in CC(Br)C(N)=O 100.5, F-H in hydrogen fluoride (F) 136.3
Formed: C-F in NC(=O)C(Br)CF 109.7, H-H in hydrogen ([H][H]) 104.1
ΔH = 236.8 - 213.8 = 23.0 kcal/mol

CC(Br)CCCO + hydrogen bromide (Br) -> CC(Br)CCC(O)Br + hydrogen ([H][H])
Broken: C-H in CC(Br)CCCO 95.1, Br-H in hydrogen bromide (Br) 87.2
Formed: C-Br in CC(Br)CCC(O)Br 69.8, H-H in hydrogen ([H][H]) 104.1
ΔH = 182.3 - 173.9 = 8.4 kcal/mol